# Proton affinities, computed (gas phase, 298.15 K, machine-learned potential, ±2 kJ/mol)

## CC#CC=CC=CP(C)C

ion formed: atom; proton affinity (kJ/mol)
CC#CC=CC=C[PH+](C)C: P; 973

## CC(=O)C=CC=CC=O

CC(=[OH+])C=CC=CC=O: O; 855
CC(=O)C=CC=CC=[OH+]: O; 835